Enthalpies of isomers of C7H8N2O2 (computed, isolated molecules, 298.15 K, machine-learned potential, ±2 kJ/mol)

isomer: relative enthalpy (kJ/mol)
- CC(=O)Nc1ccc(O)cn1: 0
- NCc1ccc(C(=O)O)cn1: 4
- NC(=O)c1ccc(CO)nc1: 12
- COc1ccc(C(N)=O)cn1: 17
- CC(=O)Oc1ccc(N)cn1: 22
- CCc1ccc([N+](=O)[O-])nc1: 316